# Computed reaction enthalpies from bond strengths (isolated molecules, 298.15 K, bond dissociation enthalpies in kcal/mol, ±0.6 kcal/mol)

C=CC(NC=CN)C(=O)OC + chlorine, ClCl -> hydrogen chloride, Cl + C=CC(Cl)(NC=CN)C(=O)OC; broken H-C in C=CC(NC=CN)C(=O)OC 72.6, Cl-Cl in chlorine, ClCl 57.8; formed H-Cl in hydrogen chloride, Cl 103.0, C-Cl in C=CC(Cl)(NC=CN)C(=O)OC 60.0; ΔH 130.4 - 163.0 = -32.6 kcal/mol